## Bond lengths and angles (calculated, gas phase, atoms numbered as in the SMILES, hydrogens last)

### CC(C)c1nc(C(N)=O)ccc1NC[C@@H]1CS[C@@H]2CSCN[C@@H]2C1

{"bond": "C1-C2", "length_angstrom": 1.531}
{"bond": "C2-C3", "length_angstrom": 1.530}
{"bond": "C2-C4", "length_angstrom": 1.516}
{"bond": "C4:N5", "length_angstrom": 1.330}
{"bond": "N5:C6", "length_angstrom": 1.339}
{"bond": "C6-C7", "length_angstrom": 1.498}
{"bond": "C7-N8", "length_angstrom": 1.351}
{"bond": "C7=O9", "length_angstrom": 1.220}
{"bond": "C6:C10", "length_angstrom": 1.383}
{"bond": "C10:C11", "length_angstrom": 1.386}
{"bond": "C11:C12", "length_angstrom": 1.397}
{"bond": "C12-N13", "length_angstrom": 1.385}
{"bond": "N13-C14", "length_angstrom": 1.450}
{"bond": "C14-C15", "length_angstrom": 1.525}
{"bond": "C15-C16", "length_angstrom": 1.529}
{"bond": "C16-S17", "length_angstrom": 1.808}
{"bond": "S17-C18", "length_angstrom": 1.814}
{"bond": "C18-C19", "length_angstrom": 1.524}
{"bond": "C19-S20", "length_angstrom": 1.807}
{"bond": "S20-C21", "length_angstrom": 1.825}
{"bond": "C21-N22", "length_angstrom": 1.444}
{"bond": "N22-C23", "length_angstrom": 1.460}
{"bond": "C23-C24", "length_angstrom": 1.528}
{"bond": "C12:C4", "length_angstrom": 1.419}
{"bond": "C24-C15", "length_angstrom": 1.534}
{"bond": "C23-C18", "length_angstrom": 1.536}
{"bond": "C1-H25", "length_angstrom": 1.089}
{"bond": "C1-H26", "length_angstrom": 1.091}
{"bond": "C1-H27", "length_angstrom": 1.090}
{"bond": "C2-H28", "length_angstrom": 1.090}
{"bond": "C3-H29", "length_angstrom": 1.089}
{"bond": "C3-H30", "length_angstrom": 1.090}
{"bond": "C3-H31", "length_angstrom": 1.089}
{"bond": "N8-H32", "length_angstrom": 1.003}
{"bond": "N8-H33", "length_angstrom": 1.001}
{"bond": "C10-H34", "length_angstrom": 1.079}
{"bond": "C11-H35", "length_angstrom": 1.080}
{"bond": "N13-H36", "length_angstrom": 1.005}
{"bond": "C14-H37", "length_angstrom": 1.097}
{"bond": "C14-H38", "length_angstrom": 1.091}
{"bond": "C15-H39", "length_angstrom": 1.098}
{"bond": "C16-H40", "length_angstrom": 1.092}
{"bond": "C16-H41", "length_angstrom": 1.089}
{"bond": "C18-H42", "length_angstrom": 1.095}
{"bond": "C19-H43", "length_angstrom": 1.089}
{"bond": "C19-H44", "length_angstrom": 1.093}
{"bond": "C21-H45", "length_angstrom": 1.091}
{"bond": "C21-H46", "length_angstrom": 1.087}
{"bond": "N22-H47", "length_angstrom": 1.014}
{"bond": "C23-H48", "length_angstrom": 1.097}
{"bond": "C24-H49", "length_angstrom": 1.091}
{"bond": "C24-H50", "length_angstrom": 1.094}

{"angle": "C1-C2-C3", "value_degrees": 112.2}
{"angle": "C1-C2-C4", "value_degrees": 113.5}
{"angle": "C3-C2-C4", "value_degrees": 113.4}
{"angle": "C2-C4-N5", "value_degrees": 114.8}
{"angle": "C2-C4-C12", "value_degrees": 124.0}
{"angle": "N5-C4-C12", "value_degrees": 121.2}
{"angle": "C4-N5-C6", "value_degrees": 120.1}
{"angle": "N5-C6-C7", "value_degrees": 117.8}
{"angle": "N5-C6-C10", "value_degrees": 122.5}
{"angle": "C7-C6-C10", "value_degrees": 119.7}
{"angle": "C6-C7-N8", "value_degrees": 114.3}
{"angle": "C6-C7-O9", "value_degrees": 121.8}
{"angle": "N8-C7-O9", "value_degrees": 123.9}
{"angle": "C6-C10-C11", "value_degrees": 118.4}

### CC(C)c1nc(C(N)=O)ccc1NC[C@@H]1CS[C@@H]2CSCN[C@H]2C1

{"bond": "C1-C2", "length_angstrom": 1.522}
{"bond": "C2-C3", "length_angstrom": 1.532}
{"bond": "C2-C4", "length_angstrom": 1.513}
{"bond": "C4:N5", "length_angstrom": 1.327}
{"bond": "N5:C6", "length_angstrom": 1.338}
{"bond": "C6-C7", "length_angstrom": 1.496}
{"bond": "C7-N8", "length_angstrom": 1.352}
{"bond": "C7=O9", "length_angstrom": 1.220}
{"bond": "C6:C10", "length_angstrom": 1.384}
{"bond": "C10:C11", "length_angstrom": 1.385}
{"bond": "C11:C12", "length_angstrom": 1.398}
{"bond": "C12-N13", "length_angstrom": 1.381}
{"bond": "N13-C14", "length_angstrom": 1.450}
{"bond": "C14-C15", "length_angstrom": 1.539}
{"bond": "C15-C16", "length_angstrom": 1.527}
{"bond": "C16-S17", "length_angstrom": 1.808}
{"bond": "S17-C18", "length_angstrom": 1.818}
{"bond": "C18-C19", "length_angstrom": 1.524}
{"bond": "C19-S20", "length_angstrom": 1.806}
{"bond": "S20-C21", "length_angstrom": 1.826}
{"bond": "C21-N22", "length_angstrom": 1.439}
{"bond": "N22-C23", "length_angstrom": 1.460}
{"bond": "C23-C24", "length_angstrom": 1.527}
{"bond": "C12:C4", "length_angstrom": 1.422}
{"bond": "C24-C15", "length_angstrom": 1.532}
{"bond": "C23-C18", "length_angstrom": 1.534}
{"bond": "C1-H25", "length_angstrom": 1.090}
{"bond": "C1-H26", "length_angstrom": 1.090}
{"bond": "C1-H27", "length_angstrom": 1.088}
{"bond": "C2-H28", "length_angstrom": 1.096}
{"bond": "C3-H29", "length_angstrom": 1.090}
{"bond": "C3-H30", "length_angstrom": 1.090}
{"bond": "C3-H31", "length_angstrom": 1.089}
{"bond": "N8-H32", "length_angstrom": 1.002}
{"bond": "N8-H33", "length_angstrom": 1.003}
{"bond": "C10-H34", "length_angstrom": 1.080}
{"bond": "C11-H35", "length_angstrom": 1.079}
{"bond": "N13-H36", "length_angstrom": 1.007}
{"bond": "C14-H37", "length_angstrom": 1.087}
{"bond": "C14-H38", "length_angstrom": 1.093}
{"bond": "C15-H39", "length_angstrom": 1.096}
{"bond": "C16-H40", "length_angstrom": 1.092}
{"bond": "C16-H41", "length_angstrom": 1.090}
{"bond": "C18-H42", "length_angstrom": 1.095}
{"bond": "C19-H43", "length_angstrom": 1.093}
{"bond": "C19-H44", "length_angstrom": 1.089}
{"bond": "C21-H45", "length_angstrom": 1.091}
{"bond": "C21-H46", "length_angstrom": 1.087}
{"bond": "N22-H47", "length_angstrom": 1.014}
{"bond": "C23-H48", "length_angstrom": 1.091}
{"bond": "C24-H49", "length_angstrom": 1.091}
{"bond": "C24-H50", "length_angstrom": 1.096}

{"angle": "C1-C2-C3", "value_degrees": 110.6}
{"angle": "C1-C2-C4", "value_degrees": 112.5}
{"angle": "C3-C2-C4", "value_degrees": 109.9}
{"angle": "C2-C4-N5", "value_degrees": 117.3}
{"angle": "C2-C4-C12", "value_degrees": 120.8}
{"angle": "N5-C4-C12", "value_degrees": 121.9}
{"angle": "C4-N5-C6", "value_degrees": 119.9}
{"angle": "N5-C6-C7", "value_degrees": 117.9}
{"angle": "N5-C6-C10", "value_degrees": 122.3}
{"angle": "C7-C6-C10", "value_degrees": 119.8}
{"angle": "C6-C7-N8", "value_degrees": 114.2}
{"angle": "C6-C7-O9", "value_degrees": 121.9}
{"angle": "N8-C7-O9", "value_degrees": 123.9}
{"angle": "C6-C10-C11", "value_degrees": 118.8}

### CC(C)c1nc(C(N)=O)ccc1NC[C@@H]1CS[C@H]2CSCN[C@H]2C1

{"bond": "C1-C2", "length_angstrom": 1.532}
{"bond": "C2-C3", "length_angstrom": 1.522}
{"bond": "C2-C4", "length_angstrom": 1.512}
{"bond": "C4:N5", "length_angstrom": 1.326}
{"bond": "N5:C6", "length_angstrom": 1.340}
{"bond": "C6-C7", "length_angstrom": 1.497}
{"bond": "C7-N8", "length_angstrom": 1.351}
{"bond": "C7=O9", "length_angstrom": 1.220}
{"bond": "C6:C10", "length_angstrom": 1.383}
{"bond": "C10:C11", "length_angstrom": 1.387}
{"bond": "C11:C12", "length_angstrom": 1.395}
{"bond": "C12-N13", "length_angstrom": 1.385}
{"bond": "N13-C14", "length_angstrom": 1.449}
{"bond": "C14-C15", "length_angstrom": 1.523}
{"bond": "C15-C16", "length_angstrom": 1.525}
{"bond": "C16-S17", "length_angstrom": 1.805}
{"bond": "S17-C18", "length_angstrom": 1.814}
{"bond": "C18-C19", "length_angstrom": 1.525}
{"bond": "C19-S20", "length_angstrom": 1.808}
{"bond": "S20-C21", "length_angstrom": 1.826}
{"bond": "C21-N22", "length_angstrom": 1.443}
{"bond": "N22-C23", "length_angstrom": 1.459}
{"bond": "C23-C24", "length_angstrom": 1.525}
{"bond": "C12:C4", "length_angstrom": 1.418}
{"bond": "C24-C15", "length_angstrom": 1.527}
{"bond": "C23-C18", "length_angstrom": 1.536}
{"bond": "C1-H25", "length_angstrom": 1.089}
{"bond": "C1-H26", "length_angstrom": 1.090}
{"bond": "C1-H27", "length_angstrom": 1.090}
{"bond": "C2-H28", "length_angstrom": 1.097}
{"bond": "C3-H29", "length_angstrom": 1.090}
{"bond": "C3-H30", "length_angstrom": 1.089}
{"bond": "C3-H31", "length_angstrom": 1.088}
{"bond": "N8-H32", "length_angstrom": 1.004}
{"bond": "N8-H33", "length_angstrom": 1.002}
{"bond": "C10-H34", "length_angstrom": 1.079}
{"bond": "C11-H35", "length_angstrom": 1.080}
{"bond": "N13-H36", "length_angstrom": 1.007}
{"bond": "C14-H37", "length_angstrom": 1.094}
{"bond": "C14-H38", "length_angstrom": 1.098}
{"bond": "C15-H39", "length_angstrom": 1.096}
{"bond": "C16-H40", "length_angstrom": 1.094}
{"bond": "C16-H41", "length_angstrom": 1.089}
{"bond": "C18-H42", "length_angstrom": 1.095}
{"bond": "C19-H43", "length_angstrom": 1.092}
{"bond": "C19-H44", "length_angstrom": 1.089}
{"bond": "C21-H45", "length_angstrom": 1.087}
{"bond": "C21-H46", "length_angstrom": 1.091}
{"bond": "N22-H47", "length_angstrom": 1.015}
{"bond": "C23-H48", "length_angstrom": 1.096}
{"bond": "C24-H49", "length_angstrom": 1.091}
{"bond": "C24-H50", "length_angstrom": 1.095}

{"angle": "C1-C2-C3", "value_degrees": 110.5}
{"angle": "C1-C2-C4", "value_degrees": 110.0}
{"angle": "C3-C2-C4", "value_degrees": 112.5}
{"angle": "C2-C4-N5", "value_degrees": 117.7}
{"angle": "C2-C4-C12", "value_degrees": 120.7}
{"angle": "N5-C4-C12", "value_degrees": 121.6}
{"angle": "C4-N5-C6", "value_degrees": 119.8}
{"angle": "N5-C6-C7", "value_degrees": 117.8}
{"angle": "N5-C6-C10", "value_degrees": 122.6}
{"angle": "C7-C6-C10", "value_degrees": 119.6}
{"angle": "C6-C7-N8", "value_degrees": 114.2}
{"angle": "C6-C7-O9", "value_degrees": 121.8}
{"angle": "N8-C7-O9", "value_degrees": 123.9}
{"angle": "C6-C10-C11", "value_degrees": 118.6}

### CC(C)c1nc(/C=C\OC(F)(F)F)nnc1S

{"bond": "C1-C2", "length_angstrom": 1.533}
{"bond": "C2-C3", "length_angstrom": 1.522}
{"bond": "C2-C4", "length_angstrom": 1.504}
{"bond": "C4:N5", "length_angstrom": 1.316}
{"bond": "N5:C6", "length_angstrom": 1.346}
{"bond": "C6-C7", "length_angstrom": 1.459}
{"bond": "C7=C8", "length_angstrom": 1.333}
{"bond": "C8-O9", "length_angstrom": 1.375}
{"bond": "O9-C10", "length_angstrom": 1.350}
{"bond": "C10-F11", "length_angstrom": 1.333}
{"bond": "C10-F12", "length_angstrom": 1.316}
{"bond": "C10-F13", "length_angstrom": 1.333}
{"bond": "C6:N14", "length_angstrom": 1.334}
{"bond": "N14:N15", "length_angstrom": 1.330}
{"bond": "N15:C16", "length_angstrom": 1.326}
{"bond": "C16-S17", "length_angstrom": 1.754}
{"bond": "C16:C4", "length_angstrom": 1.415}
{"bond": "C1-H18", "length_angstrom": 1.090}
{"bond": "C1-H19", "length_angstrom": 1.089}
{"bond": "C1-H20", "length_angstrom": 1.089}
{"bond": "C2-H21", "length_angstrom": 1.094}
{"bond": "C3-H22", "length_angstrom": 1.089}
{"bond": "C3-H23", "length_angstrom": 1.088}
{"bond": "C3-H24", "length_angstrom": 1.089}
{"bond": "C7-H25", "length_angstrom": 1.079}
{"bond": "C8-H26", "length_angstrom": 1.080}
{"bond": "S17-H27", "length_angstrom": 1.339}

{"angle": "C1-C2-C3", "value_degrees": 111.1}
{"angle": "C1-C2-C4", "value_degrees": 108.8}
{"angle": "C3-C2-C4", "value_degrees": 111.8}
{"angle": "C2-C4-N5", "value_degrees": 118.9}
{"angle": "C2-C4-C16", "value_degrees": 122.3}
{"angle": "N5-C4-C16", "value_degrees": 118.7}
{"angle": "C4-N5-C6", "value_degrees": 116.8}
{"angle": "N5-C6-C7", "value_degrees": 120.1}
{"angle": "N5-C6-N14", "value_degrees": 125.4}
{"angle": "C7-C6-N14", "value_degrees": 114.5}
{"angle": "C6-C7-C8", "value_degrees": 128.5}
{"angle": "C7-C8-O9", "value_degrees": 123.0}
{"angle": "C8-O9-C10", "value_degrees": 115.4}
{"angle": "O9-C10-F11", "value_degrees": 112.2}

### CC(C)c1nc(NN)co1

{"bond": "C1-C2", "length_angstrom": 1.528}
{"bond": "C2-C3", "length_angstrom": 1.527}
{"bond": "C2-C4", "length_angstrom": 1.489}
{"bond": "C4:N5", "length_angstrom": 1.295}
{"bond": "N5:C6", "length_angstrom": 1.386}
{"bond": "C6-N7", "length_angstrom": 1.384}
{"bond": "N7-N8", "length_angstrom": 1.412}
{"bond": "C6:C9", "length_angstrom": 1.355}
{"bond": "C9:O10", "length_angstrom": 1.382}
{"bond": "O10:C4", "length_angstrom": 1.347}
{"bond": "C1-H11", "length_angstrom": 1.089}
{"bond": "C1-H12", "length_angstrom": 1.089}
{"bond": "C1-H13", "length_angstrom": 1.090}
{"bond": "C2-H14", "length_angstrom": 1.090}
{"bond": "C3-H15", "length_angstrom": 1.089}
{"bond": "C3-H16", "length_angstrom": 1.089}
{"bond": "C3-H17", "length_angstrom": 1.089}
{"bond": "N7-H18", "length_angstrom": 1.007}
{"bond": "N8-H19", "length_angstrom": 1.011}
{"bond": "N8-H20", "length_angstrom": 1.017}
{"bond": "C9-H21", "length_angstrom": 1.072}

{"angle": "C1-C2-C3", "value_degrees": 111.1}
{"angle": "C1-C2-C4", "value_degrees": 110.5}
{"angle": "C3-C2-C4", "value_degrees": 111.0}
{"angle": "C2-C4-N5", "value_degrees": 127.8}
{"angle": "C2-C4-O10", "value_degrees": 117.8}
{"angle": "N5-C4-O10", "value_degrees": 114.4}
{"angle": "C4-N5-C6", "value_degrees": 104.4}
{"angle": "N5-C6-N7", "value_degrees": 120.1}
{"angle": "N5-C6-C9", "value_degrees": 109.5}
{"angle": "N7-C6-C9", "value_degrees": 130.4}
{"angle": "C6-N7-N8", "value_degrees": 116.6}
{"angle": "C6-C9-O10", "value_degrees": 106.9}
{"angle": "C9-O10-C4", "value_degrees": 104.7}

### CC(C)c1nc(OC(F)(F)F)c(N)n1CO

{"bond": "C1-C2", "length_angstrom": 1.523}
{"bond": "C2-C3", "length_angstrom": 1.531}
{"bond": "C2-C4", "length_angstrom": 1.497}
{"bond": "C4:N5", "length_angstrom": 1.318}
{"bond": "N5:C6", "length_angstrom": 1.357}
{"bond": "C6-O7", "length_angstrom": 1.381}
{"bond": "O7-C8", "length_angstrom": 1.348}
{"bond": "C8-F9", "length_angstrom": 1.345}
{"bond": "C8-F10", "length_angstrom": 1.325}
{"bond": "C8-F11", "length_angstrom": 1.319}
{"bond": "C6:C12", "length_angstrom": 1.363}
{"bond": "C12-N13", "length_angstrom": 1.409}
{"bond": "C12:N14", "length_angstrom": 1.381}
{"bond": "N14-C15", "length_angstrom": 1.449}
{"bond": "C15-O16", "length_angstrom": 1.395}
{"bond": "N14:C4", "length_angstrom": 1.367}
{"bond": "C1-H17", "length_angstrom": 1.089}
{"bond": "C1-H18", "length_angstrom": 1.088}
{"bond": "C1-H19", "length_angstrom": 1.088}
{"bond": "C2-H20", "length_angstrom": 1.093}
{"bond": "C3-H21", "length_angstrom": 1.090}
{"bond": "C3-H22", "length_angstrom": 1.090}
{"bond": "C3-H23", "length_angstrom": 1.089}
{"bond": "N13-H24", "length_angstrom": 1.012}
{"bond": "N13-H25", "length_angstrom": 1.010}
{"bond": "C15-H26", "length_angstrom": 1.085}
{"bond": "C15-H27", "length_angstrom": 1.091}
{"bond": "O16-H28", "length_angstrom": 0.964}

{"angle": "C1-C2-C3", "value_degrees": 110.9}
{"angle": "C1-C2-C4", "value_degrees": 110.3}
{"angle": "C3-C2-C4", "value_degrees": 110.4}
{"angle": "C2-C4-N5", "value_degrees": 125.1}
{"angle": "C2-C4-N14", "value_degrees": 123.6}
{"angle": "N5-C4-N14", "value_degrees": 111.3}
{"angle": "C4-N5-C6", "value_degrees": 105.0}
{"angle": "N5-C6-O7", "value_degrees": 121.6}
{"angle": "N5-C6-C12", "value_degrees": 112.3}
{"angle": "O7-C6-C12", "value_degrees": 126.1}
{"angle": "C6-O7-C8", "value_degrees": 115.5}
{"angle": "O7-C8-F9", "value_degrees": 111.7}
{"angle": "O7-C8-F10", "value_degrees": 113.2}
{"angle": "O7-C8-F11", "value_degrees": 107.8}